## Isomers (computed, gas phase, 298.15 K)

### C14H24N2O3 (±0.3 kcal/mol)

{"isomer": "C1CCC(O[C@@H]2CN[C@@H]3OCNC[C@]34CCO[C@H]24)C1", "relative_enthalpy_kcal_per_mol": 0.0}
{"isomer": "C1CCC(O[C@@H]2CN[C@@H]3OCNC[C@@]34CCO[C@@H]24)C1", "relative_enthalpy_kcal_per_mol": 3.5}
{"isomer": "C1CCC(O[C@@H]2CN[C@H]3OCNC[C@@]34CCO[C@H]24)C1", "relative_enthalpy_kcal_per_mol": 22.5}
{"isomer": "C1CCC(O[C@@H]2CN[C@@H]3OCNC[C@]34CCO[C@@H]24)C1", "relative_enthalpy_kcal_per_mol": 24.6}

### C14H18 (±0.6 kcal/mol)

{"isomer": "C#Cc1cccc(CCC(C)(C)C)c1", "relative_enthalpy_kcal_per_mol": 0.0}
{"isomer": "C#CCCc1cccc(C(C)(C)C)c1", "relative_enthalpy_kcal_per_mol": 2.4}
{"isomer": "c1cc(CCC2CC2)cc(C2CC2)c1", "relative_enthalpy_kcal_per_mol": 5.9}

### C11H20N2O (±0.2 kcal/mol)

{"isomer": "C1C[C@@H]2NCC[C@@H]3NCOCC[C@@]23C1", "relative_enthalpy_kcal_per_mol": 0.0}
{"isomer": "C1C[C@@H]2NCC[C@H]3NCOCC[C@@]23C1", "relative_enthalpy_kcal_per_mol": 2.6}
{"isomer": "C1C[C@@H]2NCC[C@@H]3NCOCC[C@]23C1", "relative_enthalpy_kcal_per_mol": 3.5}
{"isomer": "C1C[C@@H]2NCC[C@H]3NCOCC[C@]23C1", "relative_enthalpy_kcal_per_mol": 13.5}

### C10H8N2O3 (±0.2 kcal/mol)

{"isomer": "O=C/N=C/C=C/c1ccc([N+](=O)[O-])cc1", "relative_enthalpy_kcal_per_mol": 0.0}
{"isomer": "O=C/N=C\\C=C\\c1ccc([N+](=O)[O-])cc1", "relative_enthalpy_kcal_per_mol": 1.8}
{"isomer": "O=C/N=C/C=C\\c1ccc([N+](=O)[O-])cc1", "relative_enthalpy_kcal_per_mol": 3.0}
{"isomer": "O=C/N=C\\C=C/c1ccc([N+](=O)[O-])cc1", "relative_enthalpy_kcal_per_mol": 5.1}

### C11H16N2 (±0.6 kcal/mol)

{"isomer": "CN(c1ccccn1)C1CCCC1", "relative_enthalpy_kcal_per_mol": 0.0}
{"isomer": "CC(C)[C@@H]1C[C@H](C)c2ccnnc21", "relative_enthalpy_kcal_per_mol": 8.8}

### C15H29ClN3O3PS (±0.3 kcal/mol)

{"isomer": "C[C@@H]1NC[C@@H]2CC[C@@H](S(=O)(=O)CCl)C[C@H]2[C@@H](C(N)=O)CN1P(C)C", "relative_enthalpy_kcal_per_mol": 0.0}
{"isomer": "C[C@@H]1NC[C@@H]2CC[C@@H](S(=O)(=O)CCl)C[C@@H]2[C@H](C(N)=O)CN1P(C)C", "relative_enthalpy_kcal_per_mol": 2.3}
{"isomer": "C[C@@H]1NC[C@@H]2CC[C@H](S(=O)(=O)CCl)C[C@@H]2[C@H](C(N)=O)CN1P(C)C", "relative_enthalpy_kcal_per_mol": 2.3}
{"isomer": "C[C@@H]1NC[C@@H]2CC[C@H](S(=O)(=O)CCl)C[C@@H]2[C@@H](C(N)=O)CN1P(C)C", "relative_enthalpy_kcal_per_mol": 2.6}